# Conformers (computed, gas phase, atoms numbered as in the SMILES, hydrogens last, ±0.1 kcal/mol)

## c1ccc(SC[C@@H]2CCC[C@@H]3CCN[C@@H]3C2)cc1

conformer: shape, relative energy (kcal/mol)
1: C3-C4-S5-C6 63°; C4-S5-C6-C7 59°; S5-C6-C7-C8 -172°, 0.00
2: C3-C4-S5-C6 -119°; C4-S5-C6-C7 62°; S5-C6-C7-C8 -171°, 0.01
3: C3-C4-S5-C6 -8°; C4-S5-C6-C7 -171°; S5-C6-C7-C8 -164°, 1.12
4: C3-C4-S5-C6 132°; C4-S5-C6-C7 -88°; S5-C6-C7-C8 -166°, 1.49
5: C3-C4-S5-C6 128°; C4-S5-C6-C7 -84°; S5-C6-C7-C8 70°, 1.95

## c1ccc(SC[C@@H]2CCC[C@@H]3CCN[C@H]3C2)cc1

1: C3-C4-S5-C6 -140°; C4-S5-C6-C7 81°; S5-C6-C7-C8 62°, 0.00
2: C3-C4-S5-C6 114°; C4-S5-C6-C7 -62°; S5-C6-C7-C8 -66°, 0.33
3: C3-C4-S5-C6 -43°; C4-S5-C6-C7 -61°; S5-C6-C7-C8 -68°, 0.39
4: C3-C4-S5-C6 61°; C4-S5-C6-C7 60°; S5-C6-C7-C8 -177°, 0.73
5: C3-C4-S5-C6 124°; C4-S5-C6-C7 -86°; S5-C6-C7-C8 63°, 1.67